**Isomers (computed, gas phase, 298.15 K, from a machine-learned potential, ±0.3 kcal/mol)**

C10H11BO3:

| isomer | enthalpy above the lowest of these (kcal/mol) |
| --- | --- |
| C=C(/C=C/Oc1ccccc1)B(O)O | 0.0 |
| C=C(/C=C\Oc1ccccc1)B(O)O | 0.4 |

C5H10N2SSi:

| isomer | enthalpy above the lowest of these (kcal/mol) |
| --- | --- |
| C[Si](C)(C)c1ncsn1 | 0.0 |
| C[Si](C)(C)c1nncs1 | 13.1 |

C12H21NO2S:

| isomer | enthalpy above the lowest of these (kcal/mol) |
| --- | --- |
| ON[C@@H]1CC[C@@H]2C[C@]2(OC[C@H]2CCSC2)C1 | 0.0 |
| ON[C@@H]1CC[C@@H]2C[C@]2(OC[C@@H]2CCSC2)C1 | 0.2 |